# Isomers, calculated (gas phase, 298.15 K, machine-learned potential, ±0.3 kcal/mol)

## C10H16F5NO2S2

isomer: ΔH relative to the lowest isomer listed (kcal/mol)
- C[C@@H]1CC[C@H](S(N)(=O)=O)CSC[C@@]1(C(F)F)C(F)(F)F: 3.6
- C[C@@H]1CC[C@@H](S(N)(=O)=O)CSC[C@@]1(C(F)F)C(F)(F)F: 2.4
- C[C@@H]1CC[C@@H](S(N)(=O)=O)CSC[C@]1(C(F)F)C(F)(F)F: 2.2
- C[C@@H]1CC[C@H](S(N)(=O)=O)CSC[C@]1(C(F)F)C(F)(F)F: 0.0

## C9H15NO3

- CC(=O)O[C@@H]1CCC[C@H](C(C)=O)N1: 2.8
- CC(=O)O[C@@H]1CCC[C@@H](C(C)=O)N1: 0.0

## C12H17FN2O7

- COC(=O)[C@@]12CC[C@@H](F)[C@@H]([N+](=O)[O-])[C@H]1CCO[C@@H]([N+](=O)[O-])C2: 2.4
- COC(=O)[C@@]12CC[C@@H](F)[C@@H]([N+](=O)[O-])[C@@H]1CCO[C@@H]([N+](=O)[O-])C2: 0.9
- COC(=O)[C@@]12CC[C@@H](F)[C@@H]([N+](=O)[O-])[C@H]1CCO[C@H]([N+](=O)[O-])C2: 0.0
- COC(=O)[C@@]12CC[C@@H](F)[C@H]([N+](=O)[O-])[C@@H]1CCO[C@@H]([N+](=O)[O-])C2: 2.1